Calculated dissociation curves (gas phase, molecules kept rigid in the shapes that they have in contact, zero with the same shapes far apart, from a machine-learned potential, ±0.4 kJ/mol)

O=C(Br)C1CC1 and c1cc[nH]c1 (pyrrole), Br···N

distance (Å): interaction energy (kJ/mol)
- 3.25: -18.5
- 3.45: -26.0
- 3.65: -27.8
- 3.85: -26.7
- 4.05: -24.3
- 4.35: -20.0
- 4.65: -16.1
- 5.15: -10.9
- 5.65: -7.3
- 6.65: -3.4
- 7.65: -1.8
- 9.65: -0.6

CC#CCS and CC(N)=O (acetamide), S···N

- 3.19: -23.3
- 3.39: -29.4
- 3.59: -31.0
- 3.79: -29.9
- 3.99: -27.3
- 4.29: -22.4
- 4.59: -17.4
- 5.09: -10.9
- 5.59: -6.7
- 6.59: -2.6
- 7.59: -1.2
- 9.59: -0.4

C#CC=C=CN and Fc1ccccc1 (fluorobenzene), C···C

- 3.12: -13.3
- 3.32: -21.4
- 3.52: -23.2
- 3.72: -22.1
- 3.92: -19.8
- 4.22: -15.7
- 4.52: -12.0
- 5.02: -7.5
- 5.52: -4.7
- 6.52: -1.8
- 7.52: -0.8
- 9.52: -0.2